Calculated forces (±0.00018 hartree/bohr), one bond to hydrogen stretched or pressed. Atoms in the order of the SMILES, hydrogens last

molecule                      bond    relaxed length (bohr)  length (bohr)  force on H, away from its neighbour (hartree/bohr)  energy above the relaxed shape (hartree)
C=C/C=C/[C@H]1C[C@H]1OC(C)=O  C6–H19  2.040                  1.795          0.1308                                              0.0141